Conformers of O=S(=O)([C@H]1CCS1)[C@H]1CN[C@@H]2CCC[C@]21CCC(F)F (computed, isolated molecules, atoms numbered as in the SMILES, hydrogens last, ±0.004 eV)

| conformer | shape | ΔE (eV) |
| --- | --- | --- |
| 1 | O1-S2-C4-C5 82°; O1-S2-C8-C9 -71°; C14-C15-C16-C17 73°; C15-C16-C17-C18 -173°; C16-C17-C18-F19 -57° | 0.000 |
| 2 | O1-S2-C4-C5 -167°; O1-S2-C8-C9 -50°; C14-C15-C16-C17 65°; C15-C16-C17-C18 161°; C16-C17-C18-F19 177° | 0.087 |
| 3 | O1-S2-C4-C5 -42°; O1-S2-C8-C9 63°; C14-C15-C16-C17 -166°; C15-C16-C17-C18 -167°; C16-C17-C18-F19 -179° | 0.107 |
| 4 | O1-S2-C4-C5 -56°; O1-S2-C8-C9 -48°; C14-C15-C16-C17 66°; C15-C16-C17-C18 170°; C16-C17-C18-F19 61° | 0.137 |
| 5 | O1-S2-C4-C5 -57°; O1-S2-C8-C9 -49°; C14-C15-C16-C17 -166°; C15-C16-C17-C18 -170°; C16-C17-C18-F19 62° | 0.170 |